Computed enthalpies of isomers of C6H10BrO2P (gas phase, 298.15 K, from a machine-learned potential, ±0.8 kJ/mol)

isomer: enthalpy above the lowest of these (kJ/mol)
CP(C)C(=O)/C=C\[C@@H](O)Br: 0.0
CP(C)C(=O)/C=C/[C@@H](O)Br: 4.1